Geometry and vibrations (calculated, isolated molecules, Å, at the energy minimum)

C=C[C@H](OC/C=C/F)OC(F)(F)F, C7H8F4O2:

Vibrational wavenumbers, cm⁻¹: 31, 36, 59, 64, 75, 125, 142, 190, 242, 258, 313, 352, 360, 413, 453, 488, 526, 594, 625, 638, 708, 718, 838, 882, 942, 945, 961, 979, 1005, 1013, 1039, 1151, 1165, 1174, 1195, 1212, 1259, 1273, 1293, 1308, 1329, 1349, 1359, 1406, 1439, 1480, 1518, 1706, 1738, 3015, 3039, 3079, 3152, 3192, 3204, 3215, 3248
Zero-point energy: 391.8 kJ/mol
Entropy at 298.15 K (vibrations below 60 cm^-1 counted as 60): 490.2 J/(mol K)
Rotational constants (GHz): 1.177, 0.375, 0.307

21
C=C[C@H](OC/C=C/F)OC(F)(F)F C7H8F4O2
C 0.76 -0.08 2.43
C 0.82 -0.45 -1.15
C -0.53 0.48 0.53
F 1.95 0.19 1.86
H -2.69 0.18 0.70
F 0.40 1.03 3.08
F 1.10 -2.58 -4.15
H -3.22 2.51 1.33
H 1.54 -2.88 -2.20
H 1.43 0.46 -1.08
H -1.42 2.93 1.23
O -0.15 -0.49 1.54
H 0.18 1.31 0.57
C 0.74 -0.93 -2.55
C -2.20 2.19 1.14
C -1.92 0.94 0.80
O -0.50 -0.15 -0.69
H 1.28 -1.21 -0.50
F 0.95 -1.04 3.32
C 1.14 -2.14 -2.88
H 0.34 -0.26 -3.31

C=C[C@H](OC/C=C\F)OC(F)(F)F, C7H8F4O2:

Vibrational wavenumbers, cm⁻¹: 25, 31, 49, 57, 74, 125, 135, 194, 229, 276, 285, 357, 415, 437, 476, 499, 544, 623, 636, 682, 710, 723, 778, 881, 933, 948, 961, 996, 1007, 1014, 1019, 1046, 1147, 1175, 1196, 1212, 1252, 1272, 1288, 1308, 1328, 1353, 1388, 1413, 1452, 1481, 1520, 1706, 1736, 3039, 3043, 3088, 3152, 3192, 3207, 3238, 3248
Zero-point energy: 392.4 kJ/mol
Entropy at 298.15 K (vibrations below 60 cm^-1 counted as 60): 488.8 J/(mol K)
Rotational constants (GHz): 1.108, 0.415, 0.345

21
C=C[C@H](OC/C=C\F)OC(F)(F)F C7H8F4O2
H -1.07 -1.06 2.97
H -2.75 0.45 3.92
F -3.08 1.42 2.18
C 0.02 -1.10 -2.38
F -0.05 -2.30 -2.94
F -1.22 -0.59 -2.35
F 0.73 -0.30 -3.19
C -2.44 0.47 2.89
H -1.61 0.57 0.40
C 0.76 0.02 -0.43
O 0.27 -0.17 0.85
H -1.46 -1.20 0.39
H 2.80 -0.43 0.21
H 2.18 2.06 -1.49
C 2.22 0.29 -0.35
H 3.83 1.54 -0.86
C -1.15 -0.28 0.90
O 0.56 -1.23 -1.17
H 0.22 0.81 -0.95
C 2.77 1.35 -0.93
C -1.54 -0.33 2.33

C=C[C@H](OC/C=C/F)c1ccc(F)cc1, C12H12F2O:

Vibrational wavenumbers, cm⁻¹: 20, 38, 63, 69, 89, 147, 176, 178, 218, 238, 297, 316, 364, 415, 420, 432, 470, 515, 560, 572, 608, 642, 654, 741, 813, 834, 837, 852, 870, 936, 949, 951, 957, 980, 982, 1010, 1022, 1034, 1091, 1108, 1124, 1160, 1166, 1175, 1225, 1263, 1265, 1287, 1308, 1319, 1322, 1351, 1358, 1376, 1409, 1446, 1452, 1503, 1549, 1646, 1656, 1692, 1726, 2994, 3022, 3103, 3156, 3170, 3175, 3191, 3191, 3206, 3215, 3215, 3257
Zero-point energy: 557.1 kJ/mol
Entropy at 298.15 K (vibrations below 60 cm^-1 counted as 60): 501.3 J/(mol K)
Rotational constants (GHz): 0.687, 0.400, 0.288

27
C=C[C@H](OC/C=C/F)c1ccc(F)cc1 C12H12F2O
H -1.36 3.37 -0.45
H -1.46 -1.06 -1.37
H 1.90 -0.68 1.24
C -0.37 -3.16 1.02
O 0.75 1.62 0.22
C 0.26 -0.73 -0.13
C 0.73 -2.46 1.49
C -1.53 2.44 0.08
H 1.91 -0.24 -2.31
H -2.02 -3.26 -0.34
H -0.18 0.87 -1.46
H -2.95 0.89 0.44
H 3.00 1.97 -0.48
C -0.85 -1.45 -0.57
C 1.04 -1.25 0.90
C 1.91 0.50 -1.52
C -1.17 -2.68 -0.00
H 1.32 -2.88 2.29
H 3.89 1.09 -1.85
C 2.99 1.23 -1.27
F -0.68 -4.34 1.58
C -2.69 1.82 -0.04
F -3.69 2.31 -0.79
H -0.15 2.61 1.70
H -0.79 0.99 1.45
C 0.62 0.60 -0.76
C -0.44 1.89 0.94

C=C[C@H](OC/C=C\F)c1ccc(F)cc1, C12H12F2O:

Vibrational wavenumbers, cm⁻¹: 20, 32, 44, 71, 77, 135, 162, 183, 221, 264, 295, 329, 359, 416, 422, 444, 512, 533, 567, 609, 643, 652, 677, 742, 790, 814, 831, 852, 871, 932, 942, 948, 956, 979, 981, 994, 1018, 1032, 1035, 1101, 1110, 1132, 1166, 1176, 1225, 1256, 1263, 1284, 1312, 1320, 1323, 1359, 1372, 1383, 1430, 1446, 1453, 1509, 1550, 1646, 1657, 1692, 1722, 2988, 3053, 3113, 3157, 3170, 3184, 3191, 3196, 3215, 3217, 3229, 3257
Zero-point energy: 557.7 kJ/mol
Entropy at 298.15 K (vibrations below 60 cm^-1 counted as 60): 500.7 J/(mol K)
Rotational constants (GHz): 0.769, 0.413, 0.304

27
C=C[C@H](OC/C=C\F)c1ccc(F)cc1 C12H12F2O
C -1.51 -1.07 -1.09
O -0.15 -1.45 -0.89
H 2.24 -1.21 1.44
H 1.82 0.44 -1.58
H -0.29 3.55 1.63
H -1.73 -1.35 -2.12
H 3.22 -2.94 0.04
C -3.16 -1.23 0.79
C -2.42 -1.80 -0.16
H -0.26 -1.09 1.14
C 1.54 2.49 -1.02
C 0.16 2.86 0.95
C -0.01 1.48 1.06
F -3.14 0.09 1.00
C 0.94 3.33 -0.10
C 1.72 -1.57 0.55
H -0.63 1.09 1.86
C 0.59 0.60 0.16
H -1.63 0.00 -0.98
F 1.11 4.66 -0.22
H -2.49 -2.88 -0.24
H -3.82 -1.75 1.47
C 2.26 -2.51 -0.21
C 0.41 -0.90 0.29
C 1.36 1.12 -0.88
H 2.13 2.91 -1.82
H 1.75 -2.87 -1.09

C=C[C@H](OC/C=C/N(C)C)B(O)O, C8H16BNO3:

Vibrational wavenumbers, cm⁻¹: 22, 37, 47, 49, 79, 130, 143, 168, 188, 229, 235, 246, 297, 324, 348, 360, 380, 442, 461, 485, 524, 563, 614, 642, 669, 693, 813, 846, 874, 935, 940, 968, 978, 1009, 1024, 1027, 1079, 1083, 1086, 1125, 1128, 1137, 1150, 1175, 1236, 1254, 1299, 1316, 1324, 1327, 1370, 1387, 1407, 1413, 1448, 1456, 1458, 1474, 1492, 1498, 1500, 1515, 1529, 1684, 1706, 2975, 2979, 2995, 3026, 3084, 3087, 3093, 3130, 3134, 3137, 3148, 3149, 3184, 3232, 3783, 3857
Zero-point energy: 645.0 kJ/mol
Entropy at 298.15 K (vibrations below 60 cm^-1 counted as 60): 519.7 J/(mol K)
Rotational constants (GHz): 1.156, 0.379, 0.355

29
C=C[C@H](OC/C=C/N(C)C)B(O)O C8H16BNO3
C -1.73 -0.91 -0.39
H 3.05 -1.49 -2.87
H 2.54 -1.63 -1.17
O -0.25 0.58 4.05
C -0.97 0.11 1.65
H 1.57 -2.37 -2.46
H 0.06 -2.12 -0.85
H -1.44 3.47 0.81
H -2.44 -1.68 -0.68
B -0.87 -0.27 3.19
H 1.59 1.77 -2.64
H -0.23 0.78 -1.79
O -1.71 -0.95 1.04
H 0.05 0.13 1.23
H 0.09 2.44 0.66
H 2.96 0.83 -3.24
C 0.24 -0.19 -1.70
H -2.65 1.53 1.66
C 2.19 -1.51 -2.21
N 1.43 -0.29 -2.39
H 2.77 1.09 -1.50
H -1.79 -1.89 2.88
C 2.23 0.91 -2.44
O -1.39 -1.44 3.63
C -0.95 2.51 0.92
C -0.39 -1.15 -1.00
C -1.60 1.45 1.40
H -0.24 0.23 4.94
H -2.12 0.06 -0.73

C=C[C@H](OC/C=C\N(C)C)B(O)O, C8H16BNO3:

Vibrational wavenumbers, cm⁻¹: 32, 66, 72, 83, 114, 132, 155, 180, 194, 220, 226, 272, 288, 330, 344, 402, 426, 431, 445, 481, 544, 590, 646, 682, 724, 761, 837, 867, 904, 927, 937, 956, 961, 982, 1018, 1035, 1051, 1071, 1079, 1124, 1127, 1154, 1181, 1198, 1234, 1257, 1278, 1291, 1320, 1328, 1353, 1392, 1416, 1442, 1447, 1450, 1464, 1480, 1496, 1501, 1506, 1519, 1523, 1688, 1694, 2968, 2990, 3001, 3020, 3065, 3098, 3105, 3137, 3139, 3150, 3163, 3178, 3182, 3231, 3427, 3851
Zero-point energy: 646.2 kJ/mol
Entropy at 298.15 K (vibrations below 60 cm^-1 counted as 60): 505.4 J/(mol K)
Rotational constants (GHz): 1.138, 0.560, 0.429

29
C=C[C@H](OC/C=C\N(C)C)B(O)O C8H16BNO3
H -1.60 -3.09 -2.19
O -0.07 0.41 1.17
H 0.99 -1.17 -0.42
C -1.76 0.60 -0.56
C -1.36 0.88 0.86
C -1.25 -2.27 0.36
H -2.31 1.37 -1.08
O 1.95 -0.99 -0.29
C -0.64 -2.63 -1.94
O 3.46 0.63 0.49
H -1.16 -1.59 1.19
C -1.46 -0.49 -1.28
H 4.09 -0.03 0.21
H -0.63 -3.14 0.57
H -2.04 0.40 1.57
H -1.75 -0.50 -2.33
B 2.18 0.22 0.26
N -0.76 -1.65 -0.87
H -0.23 -2.15 -2.83
H 0.83 3.92 0.18
H -2.29 -2.60 0.26
C 1.30 2.35 1.51
H -1.42 1.96 1.05
H 0.05 -3.41 -1.63
H 0.63 1.62 -0.36
H 1.65 2.09 2.50
C 0.98 1.21 0.60
C 1.17 3.64 1.17
H 1.43 4.43 1.85